Tautomeric equilibria (calculated, gas phase, 298.15 K, ±0.4 kcal/mol)

tautomer A	tautomer B	ΔH (A to B) (kcal/mol)	ΔG (A to B) (kcal/mol)	B at equilibrium (%)
C=CC=CCC(=O)O	CC=CC=CC(=O)O	-3.5	-3.5	>99
C=CC=CCC(=O)O	C=CC=CC=C(O)O	19.4	19.3	<1